Proton affinities of O=C(OC1CCC(F)C1)C1CCCCCc2[nH]cnc21, computed (gas phase, 298.15 K, machine-learned potential, ±3 kJ/mol):

| ion formed | atom | proton affinity (kJ/mol) |
| --- | --- | --- |
| O=C(OC1CCC(F)C1)C1CCCCCc2[nH]c[nH+]c21 | N | 1010.4 |